Deprotonation enthalpies (calculated, gas phase, 298.15 K, ±0.02 eV)

**CN(C)CSCCO**

ion formed: atom, deprotonation enthalpy (eV)
CN(C)CSCC[O-]: O, 15.925

**CC(=O)CC(=O)Nc1cccc(C2CC2)c1**

CC(=O)[CH-]C(=O)Nc1cccc(C2CC2)c1: C, 14.428
CC(=O)CC(=O)[N-]c1cccc(C2CC2)c1: N, 14.928
[CH2-]C(=O)CC(=O)Nc1cccc(C2CC2)c1: C, 15.008

**O=CCC(O)=C[N+](=O)[O-]**

O=C[CH-]C(O)=C[N+](=O)[O-]: C, 13.816
O=CCC([O-])=C[N+](=O)[O-]: O, 14.028

**C[Si](C)(C)CC(=O)C(O)S(C)(=O)=O**

C[Si](C)(C)[CH-]C(=O)C(O)S(C)(=O)=O: C, 14.576
C[Si](C)(C)CC(=O)[C-](O)S(C)(=O)=O: C, 14.802
[CH2-]S(=O)(=O)C(O)C(=O)C[Si](C)(C)C: C, 15.525

**CC(=O)OC(=C=O)CCF**

[CH2-]C(=O)OC(=C=O)CCF: C, 15.502

**CC(=O)OCCCCC(C)(C)C**

[CH2-]C(=O)OCCCCC(C)(C)C: C, 16.051

**COc1ccc(CC(=O)NCC2CO2)cc1**

COc1ccc(CC(=O)[N-]CC2CO2)cc1: N, 15.308
COc1ccc([CH-]C(=O)NCC2CO2)cc1: C, 15.567

**C=CC(SC=CC#N)C(C)=O**

C=C[C-](SC=CC#N)C(C)=O: C, 14.352
C=CC(SC=CC#N)C([CH2-])=O: C, 15.094

**COC(=O)C(N)NC(=O)c1ccccc1**

COC(=O)C(N)[N-]C(=O)c1ccccc1: N, 14.932
COC(=O)[C-](N)NC(=O)c1ccccc1: C, 15.689
COC(=O)C([NH-])NC(=O)c1ccccc1: N, 16.179

**CC(=O)Oc1cnccc1C(C)(C)C**

[CH2-]C(=O)Oc1cnccc1C(C)(C)C: C, 15.500

**NC(=S)CC=O**

NC(=S)[CH-]C=O: C, 14.198
[NH-]C(=S)CC=O: N, 14.642